**Tautomeric equilibria, calculated (isolated molecules, 298.15 K, ±0.3 to 1 kcal/mol)**

| tautomer A | tautomer B | ΔH (A to B) (kcal/mol) | ΔG (A to B) (kcal/mol) |
| --- | --- | --- | --- |
| COCC1COC1=O | COCC1=C(O)OC1 | 31.8 | 31.2 |
| O=[N+]([O-])CC(=S)OCc1cccs1 | O=[N+]([O-])C=C(S)OCc1cccs1 | 9.9 | 10.4 |
| O=[N+]([O-])CC(=S)OCc1cccs1 | [O-][N+](O)=C=C(S)OCc1cccs1 | 47.8 | 46.5 |
| O=[N+]([O-])CC(=S)OCc1cccs1 | [O-][N+](O)=CC(=S)OCc1cccs1 | 9.0 | 8.9 |
| O=C(Nc1cc2ncccc2cn1)C1CCCc2ncncc2C1 | OC(=Nc1cc2ncccc2cn1)C1CCCc2ncncc2C1 | 6.7 | 7.1 |
| O=C(Nc1cc2ncccc2cn1)C1CCCc2ncncc2C1 | OC(N=c1cc2ncccc2c[nH]1)=C1CCCc2ncncc2C1 | 35.3 | 35.6 |
| O=C(Nc1cc2ncccc2cn1)C1CCCc2ncncc2C1 | O=C(N=c1cc2[nH]cccc-2cn1)C1CCCc2ncncc2C1 | 27.1 | 28.0 |
| O=C(Nc1cc2ncccc2cn1)C1CCCc2ncncc2C1 | O=C(N=c1cc2ncccc2c[nH]1)C1CCCc2ncncc2C1 | 11.9 | 12.4 |
| NC1COC1=O | NC1=COC1O | 31.9 | 31.6 |
| NC1COC1=O | N=C1COC1O | 23.2 | 23.2 |
| NC1COC1=O | NC1=C(O)OC1 | 32.6 | 31.3 |
| O=C(O)C1CCN(c2ccccc2)CC1 | OC(O)=C1CCN(c2ccccc2)CC1 | 25.7 | 25.1 |
| C=Cc1cccc(S(=O)(=O)NCC(C)=O)c1 | C=Cc1cccc(S(=O)(=O)NCC(=C)O)c1 | 11.8 | 12.3 |
| C=Cc1cccc(S(=O)(=O)NCC(C)=O)c1 | C=Cc1cccc(S(=O)(=O)NC=C(C)O)c1 | 7.2 | 7.5 |
| CC(=O)Nc1ccc(C(F)(F)F)cn1 | CC(O)=Nc1ccc(C(F)(F)F)cn1 | 6.6 | 7.4 |
| CC(=O)Nc1ccc(C(F)(F)F)cn1 | C=C(O)Nc1ccc(C(F)(F)F)cn1 | 21.4 | 22.3 |
| CC(=O)Nc1ccc(C(F)(F)F)cn1 | C=C(O)N=c1ccc(C(F)(F)F)c[nH]1 | 33.3 | 34.1 |
| CC(=O)Nc1ccc(C(F)(F)F)cn1 | CC(=O)N=c1ccc(C(F)(F)F)c[nH]1 | 8.5 | 9.0 |
| CC(=O)Nc1cccc(C(=O)O)c1 | C=C(O)Nc1cccc(C(=O)O)c1 | 24.4 | 25.0 |
| CC(=O)Nc1cccc(C(=O)O)c1 | CC(O)=Nc1cccc(C(=O)O)c1 | 10.0 | 10.5 |
| NCc1coc(C(N)=O)n1 | N=C(O)c1nc(CN)co1 | 12.6 | 13.2 |
| C#CCC=CC(=O)CS(C)(=O)=O | C#CC=CC=C(O)CS(C)(=O)=O | -0.1 | 0.3 |
| C#CCC=CC(=O)CS(C)(=O)=O | C#CC=CCC(O)=CS(C)(=O)=O | 2.2 | 2.9 |
| C#CCC=CC(=O)CS(C)(=O)=O | C#CC=CCC(=O)CS(C)(=O)=O | -2.1 | -1.8 |
| C#CCC=CC(=O)CS(C)(=O)=O | C#CCC=CC(O)=CS(C)(=O)=O | 2.1 | 2.5 |
| COC(=O)C1CC(Cl)OC1=O | COC(=O)C1=C(O)OC(Cl)C1 | 9.7 | 10.3 |
| COC(=O)C1CC(Cl)OC1=O | COC(O)=C1CC(Cl)OC1=O | 10.5 | 11.2 |
| NC(=O)CC(N)CO | N=C(O)CC(N)CO | 12.4 | 12.1 |
| NC(=O)CC(N)CO | NC(O)=CC(N)CO | 19.1 | 19.1 |